One bond to hydrogen stretched or pressed: calculated positions (Å) and forces (eV/Å, ±0.009); atoms in the order of the SMILES, hydrogens last

molecule	bond	relaxed length (Å)	length (Å)	force on H, away from its neighbour (eV/Å)	energy above the relaxed shape (eV)
C#Cc1cccc(/C=C\C(C)=O)c1	C13–H23	1.08	1.41	-4.77	1.04
C/C(=N/O)C1CC1	O4–H11	0.95	0.88	5.20	0.18

## C#Cc1cccc(/C=C\C(C)=O)c1

atom x y z Fx Fy Fz
C1 -0.97 3.91 -2.66 0.00 -0.06 0.05
C2 -0.98 2.94 -1.94 -0.02 0.03 -0.01
C3 -1.00 1.78 -1.10 0.19 0.13 -0.32
C4 -1.82 1.74 0.03 0.04 -0.11 0.02
C5 -1.84 0.61 0.83 -0.02 -0.02 0.04
C6 -1.03 -0.48 0.53 -0.07 0.09 0.01
C7 -0.18 -0.45 -0.58 0.28 -0.07 -0.32
C8 0.69 -1.58 -0.93 0.01 -0.05 0.07
C9 1.31 -2.41 -0.08 0.00 0.03 -0.02
C10 1.31 -2.33 1.41 -0.01 -0.02 0.01
C11 1.78 -1.06 2.07 0.02 0.01 0.00
O12 1.02 -3.31 2.06 0.00 0.00 0.00
C13 -0.19 0.68 -1.40 2.37 0.10 -3.30
H14 -0.97 4.76 -3.29 0.00 0.03 -0.02
H15 -2.45 2.59 0.26 0.00 0.02 -0.02
H16 -2.49 0.57 1.69 0.01 0.01 -0.02
H17 -1.08 -1.37 1.14 0.02 0.00 -0.02
H18 0.82 -1.76 -1.99 -0.01 0.02 -0.03
H19 1.85 -3.26 -0.48 0.00 0.00 0.00
H20 1.48 -0.17 1.52 0.00 0.00 0.00
H21 1.43 -1.02 3.10 0.00 0.00 0.00
H22 2.88 -1.09 2.07 -0.01 0.00 0.00
H23 0.63 0.73 -2.54 -2.78 -0.15 3.87

## C/C(=N/O)C1CC1

atom x y z Fx Fy Fz
C1 -1.49 -0.07 1.00 -0.03 -0.01 0.02
C2 -0.08 -0.48 0.73 -0.01 0.00 -0.01
N3 0.38 -1.40 1.49 0.04 0.02 -0.04
O4 1.71 -1.74 1.18 -1.10 3.61 -3.52
C5 0.70 0.15 -0.36 0.02 0.01 -0.01
C6 0.09 0.27 -1.74 0.01 0.00 -0.01
C7 0.28 1.49 -0.91 -0.01 -0.01 0.00
H8 -2.09 -0.10 0.09 0.01 0.00 0.00
H9 -1.53 0.94 1.39 0.00 0.00 0.00
H10 -1.93 -0.75 1.73 0.01 0.01 -0.01
H11 1.89 -2.35 1.79 1.07 -3.63 3.56
H12 1.76 -0.05 -0.33 -0.02 0.00 0.00
H13 0.75 0.10 -2.57 -0.01 0.00 0.01
H14 -0.92 -0.10 -1.87 0.00 0.00 0.00
H15 -0.60 1.96 -0.49 0.00 0.00 0.00
H16 1.07 2.18 -1.18 0.01 0.00 0.00